Bonds broken and formed (calculated, gas phase, 298.15 K, bond dissociation enthalpies in kJ/mol, ±2 kJ/mol):

CC(=O)C=CP(C)C + hydrogen sulfide, S -> CC(=O)S + C=CP(C)C: ΔH 10.5 kJ/mol
  broken: C-C in CC(=O)C=CP(C)C 396.9, S-H in hydrogen sulfide, S 380.5
  formed: C-S in CC(=O)S 310.1, C-H in C=CP(C)C 456.8